# Calculated bond dissociation enthalpy by substituent (gas phase, 298.15 K, ±0.5 kcal/mol)

substituent: molecule | product | bond dissociation enthalpy (kcal/mol)
benzyl: FC(F)(F)c1coc(Cc2ccccc2)n1 | FC(F)(F)c1[c]oc(Cc2ccccc2)n1 + [H] | 122.6
methyl: Cc1nc(C(F)(F)F)co1 | Cc1nc(C(F)(F)F)[c]o1 + [H] | 122.6
hydroxymethyl: OCc1nc(C(F)(F)F)co1 | OCc1nc(C(F)(F)F)[c]o1 + [H] | 123.1
carbamoyl: NC(=O)c1nc(C(F)(F)F)co1 | NC(=O)c1nc(C(F)(F)F)[c]o1 + [H] | 123.2
chloro: FC(F)(F)c1coc(Cl)n1 | FC(F)(F)c1[c]oc(Cl)n1 + [H] | 123.3

methylsulfonyl: C=CC(O)CS(C)(=O)=O | C=C[C](O)CS(C)(=O)=O + [H] | 77.2
H: C=CC(C)O | C=C[C](C)O + [H] | 78.5
methyl: C=CC(O)CC | C=C[C](O)CC + [H] | 78.9
phenyl: C=CC(O)Cc1ccccc1 | C=C[C](O)Cc1ccccc1 + [H] | 79.9
methoxy: C=CC(O)COC | C=C[C](O)COC + [H] | 80.8